Bonds broken and formed, computed (isolated molecules, 298.15 K, bond dissociation enthalpies in kcal/mol, from a machine-learned potential, ±0.5 kcal/mol):

C#CCCS(C)=O + Br (hydrogen bromide) -> C#CCC(Br)S(C)=O + [H][H] (hydrogen): ΔH 14.2 kcal/mol
  broken: C-H in C#CCCS(C)=O 99.5, Br-H in Br (hydrogen bromide) 87.2
  formed: C-Br in C#CCC(Br)S(C)=O 68.4, H-H in [H][H] (hydrogen) 104.1

C=CCSC=CC(N)=O + Cl (hydrogen chloride) -> C=CC(Cl)SC=CC(N)=O + [H][H] (hydrogen): ΔH 17.6 kcal/mol
  broken: C-H in C=CCSC=CC(N)=O 82.7, Cl-H in Cl (hydrogen chloride) 103.0
  formed: C-Cl in C=CC(Cl)SC=CC(N)=O 64.0, H-H in [H][H] (hydrogen) 104.1

CC(=O)OCSCBr + CCl (chloromethane) -> CSCOC(C)=O + ClCBr: ΔH 3.4 kcal/mol
  broken: S-C in CC(=O)OCSCBr 72.7, C-Cl in CCl (chloromethane) 83.6
  formed: S-C in CSCOC(C)=O 73.4, C-Cl in ClCBr 79.5

CC#Cc1nnc[nH]1 + Cl (hydrogen chloride) -> CC#Cc1nnc(Cl)[nH]1 + [H][H] (hydrogen): ΔH 18.2 kcal/mol
  broken: C-H in CC#Cc1nnc[nH]1 118.3, Cl-H in Cl (hydrogen chloride) 103.0
  formed: C-Cl in CC#Cc1nnc(Cl)[nH]1 99.0, H-H in [H][H] (hydrogen) 104.1

C1CC2CNCC2CN1 + Cl (hydrogen chloride) -> ClC12CNCCC1CNC2 + [H][H] (hydrogen): ΔH 9.7 kcal/mol
  broken: C-H in C1CC2CNCC2CN1 96.3, Cl-H in Cl (hydrogen chloride) 103.0
  formed: C-Cl in ClC12CNCCC1CNC2 85.5, H-H in [H][H] (hydrogen) 104.1